## Computed heats of reaction (isolated molecules, 298.15 K, machine-learned potential, ±0.6 kcal/mol)

| reaction | type | ΔH (kcal/mol) | Gibbs energy of reaction (kcal/mol) |
| --- | --- | --- | --- |
| O=C1NC(O)C1C(F)F + ClCl (chlorine) ⇌ O=C1NC(O)C1(Cl)C(F)F + Cl (hydrogen chloride) | chlorination of a saturated carbon | -26.8 | -26.4 |
| O=C1NC(O)C1C(F)F + C (methane) ⇌ CC1C(=O)NC1O + FCF | exchange of groups with methane | 5.9 | 3.6 |
| O=C1NC(O)C1C(F)F ⇌ O=C1NC=C1C(F)F + O (water) | loss of water | 33.0 | 20.9 |
| O=C1NC(O)C1C(F)F ⇌ O=C1NC(=O)C1C(F)F + [H][H] (hydrogen) | loss of hydrogen from the alcohol | 10.0 | 0.9 |